# Computed bond lengths and angles (isolated molecules, atoms numbered as in the SMILES, hydrogens last)

## C1C[C@H]2SCC[C@H]2[C@H](SC[C@@]23CCCS[C@@H]2CCOOC3)C1

bond,length (Å)
C1-C2,1.525
C2-C3,1.526
C3-S4,1.825
S4-C5,1.831
C5-C6,1.525
C6-C7,1.528
C7-C8,1.530
C8-S9,1.829
S9-C10,1.816
C10-C11,1.542
C11-C12,1.533
C12-C13,1.528
C13-C14,1.537
C14-S15,1.806
S15-C16,1.827
C16-C17,1.533
C17-C18,1.516
C18-O19,1.420
O19-O20,1.449
O20-C21,1.422
C8-C22,1.529
C22-C1,1.525
C7-C3,1.532
C16-C11,1.551
C21-C11,1.539
C1-H23,1.090
C1-H24,1.093
C2-H25,1.093
C2-H26,1.090
C3-H27,1.091
C5-H28,1.089
C5-H29,1.087
C6-H30,1.091
C6-H31,1.090
C7-H32,1.094
C8-H33,1.092
C10-H34,1.092
C10-H35,1.092
C12-H36,1.094
C12-H37,1.091
C13-H38,1.090
C13-H39,1.092
C14-H40,1.089
C14-H41,1.085
C16-H42,1.092
C17-H43,1.096
C17-H44,1.092
C18-H45,1.091
C18-H46,1.091
C21-H47,1.090
C21-H48,1.093
C22-H49,1.093
C22-H50,1.090

angle,value (degrees)
C2-C1-C22,110.2
C1-C2-C3,110.9
C2-C3-S4,112.4
C2-C3-C7,112.9
S4-C3-C7,104.3
C3-S4-C5,94.4
S4-C5-C6,106.4
C5-C6-C7,105.6
C6-C7-C8,114.9
C6-C7-C3,105.8
C8-C7-C3,113.6
C7-C8-S9,111.9
C7-C8-C22,112.3
S9-C8-C22,107.3

## C1C[C@H]2SCC[C@H]2[C@H]2COCS[C@H]2C1

bond,length (Å)
C1-C2,1.527
C2-C3,1.529
C3-S4,1.832
S4-C5,1.813
C5-C6,1.518
C6-C7,1.533
C7-C8,1.543
C8-C9,1.532
C9-O10,1.418
O10-C11,1.402
C11-S12,1.810
S12-C13,1.823
C13-C14,1.528
C14-C1,1.525
C7-C3,1.548
C13-C8,1.540
C1-H15,1.091
C1-H16,1.091
C2-H17,1.091
C2-H18,1.095
C3-H19,1.091
C5-H20,1.090
C5-H21,1.088
C6-H22,1.086
C6-H23,1.089
C7-H24,1.097
C8-H25,1.099
C9-H26,1.088
C9-H27,1.098
C11-H28,1.096
C11-H29,1.086
C13-H30,1.096
C14-H31,1.092
C14-H32,1.094

angle,value (degrees)
C2-C1-C14,112.2
C1-C2-C3,116.2
C2-C3-S4,110.0
C2-C3-C7,117.9
S4-C3-C7,105.9
C3-S4-C5,94.6
S4-C5-C6,104.6
C5-C6-C7,105.2
C6-C7-C8,119.0
C6-C7-C3,108.4
C8-C7-C3,114.5
C7-C8-C9,110.5
C7-C8-C13,120.5
C9-C8-C13,108.2

## C1C[C@H]2SCC[C@H]2[C@H]2COCS[C@@H]2C1

bond,length (Å)
C1-C2,1.525
C2-C3,1.530
C3-S4,1.827
S4-C5,1.827
C5-C6,1.528
C6-C7,1.534
C7-C8,1.549
C8-C9,1.532
C9-O10,1.413
O10-C11,1.399
C11-S12,1.802
S12-C13,1.824
C13-C14,1.532
C14-C1,1.525
C7-C3,1.541
C13-C8,1.535
C1-H15,1.092
C1-H16,1.092
C2-H17,1.089
C2-H18,1.092
C3-H19,1.092
C5-H20,1.087
C5-H21,1.088
C6-H22,1.091
C6-H23,1.088
C7-H24,1.096
C8-H25,1.094
C9-H26,1.097
C9-H27,1.089
C11-H28,1.087
C11-H29,1.095
C13-H30,1.094
C14-H31,1.093
C14-H32,1.092

angle,value (degrees)
C2-C1-C14,115.0
C1-C2-C3,114.7
C2-C3-S4,110.3
C2-C3-C7,115.5
S4-C3-C7,103.1
C3-S4-C5,94.2
S4-C5-C6,107.0
C5-C6-C7,106.5
C6-C7-C8,116.7
C6-C7-C3,104.7
C8-C7-C3,118.5
C7-C8-C9,107.6
C7-C8-C13,117.5
C9-C8-C13,112.3

## C1N[C@H]2OCC[C@H]3SCC[C@H]3[C@@H]2O1

bond,length (Å)
C1-N2,1.440
N2-C3,1.451
C3-O4,1.394
O4-C5,1.419
C5-C6,1.526
C6-C7,1.532
C7-S8,1.832
S8-C9,1.816
C9-C10,1.517
C10-C11,1.524
C11-C12,1.516
C12-O13,1.424
O13-C1,1.440
C12-C3,1.537
C11-C7,1.545
C1-H14,1.092
C1-H15,1.086
N2-H16,1.015
C3-H17,1.099
C5-H18,1.087
C5-H19,1.097
C6-H20,1.092
C6-H21,1.091
C7-H22,1.091
C9-H23,1.088
C9-H24,1.089
C10-H25,1.090
C10-H26,1.093
C11-H27,1.094
C12-H28,1.095

angle,value (degrees)
N2-C1-O13,108.2
C1-N2-C3,102.6
N2-C3-O4,109.3
N2-C3-C12,104.0
O4-C3-C12,112.7
C3-O4-C5,113.2
O4-C5-C6,115.6
C5-C6-C7,114.4
C6-C7-S8,110.3
C6-C7-C11,116.4
S8-C7-C11,106.0
C7-S8-C9,94.9
S8-C9-C10,104.7
C9-C10-C11,106.3

## C1N[C@H]2OCC[C@H]3SCC[C@@H]3[C@@H]2O1

bond,length (Å)
C1-N2,1.457
N2-C3,1.447
C3-O4,1.413
O4-C5,1.419
C5-C6,1.529
C6-C7,1.524
C7-S8,1.820
S8-C9,1.836
C9-C10,1.533
C10-C11,1.522
C11-C12,1.523
C12-O13,1.418
O13-C1,1.422
C12-C3,1.536
C11-C7,1.527
C1-H14,1.093
C1-H15,1.086
N2-H16,1.007
C3-H17,1.095
C5-H18,1.088
C5-H19,1.098
C6-H20,1.092
C6-H21,1.093
C7-H22,1.093
C9-H23,1.087
C9-H24,1.088
C10-H25,1.088
C10-H26,1.091
C11-H27,1.094
C12-H28,1.098

angle,value (degrees)
N2-C1-O13,106.8
C1-N2-C3,106.3
N2-C3-O4,112.0
N2-C3-C12,102.5
O4-C3-C12,110.2
C3-O4-C5,113.2
O4-C5-C6,116.1
C5-C6-C7,112.5
C6-C7-S8,114.0
C6-C7-C11,115.4
S8-C7-C11,103.3
C7-S8-C9,92.9
S8-C9-C10,107.1
C9-C10-C11,105.3

## C1C[C@H]2SCC[C@H]2CO1

bond,length (Å)
C1-C2,1.517
C2-C3,1.526
C3-S4,1.831
S4-C5,1.823
C5-C6,1.530
C6-C7,1.525
C7-C8,1.524
C8-O9,1.413
O9-C1,1.418
C7-C3,1.530
C1-H10,1.096
C1-H11,1.088
C2-H12,1.091
C2-H13,1.092
C3-H14,1.090
C5-H15,1.088
C5-H16,1.087
C6-H17,1.092
C6-H18,1.091
C7-H19,1.093
C8-H20,1.089
C8-H21,1.097

angle,value (degrees)
C2-C1-O9,110.8
C1-C2-C3,111.7
C2-C3-S4,112.1
C2-C3-C7,113.0
S4-C3-C7,105.4
C3-S4-C5,94.6
S4-C5-C6,106.4
C5-C6-C7,107.5
C6-C7-C8,111.4
C6-C7-C3,105.9
C8-C7-C3,111.1
C7-C8-O9,112.2
C8-O9-C1,110.3